Tautomeric equilibria (computed, isolated molecules, 298.15 K, from a machine-learned potential, ±0.6 kcal/mol)

| tautomer A | tautomer B | ΔH (A to B) (kcal/mol) | ΔG (A to B) (kcal/mol) |
| --- | --- | --- | --- |
| NC(=O)CS(=O)(=O)NCC(F)(F)F | NC(O)=CS(=O)(=O)NCC(F)(F)F | 13.4 | 13.7 |
| NC(=O)CS(=O)(=O)NCC(F)(F)F | N=C(O)CS(=O)(=O)NCC(F)(F)F | 14.2 | 14.2 |
| CC(=O)OCOC(=O)C(N)c1ccccc1 | C=C(O)OCOC(O)C(=N)c1ccccc1 | 37.6 | 39.2 |
| CC(=O)OCOC(=O)C(N)c1ccccc1 | CC(=O)OCOC(O)C(=N)c1ccccc1 | 13.1 | 13.9 |
| CC(=O)OCOC(=O)C(N)c1ccccc1 | C=C(O)OCOC(O)=C(N)c1ccccc1 | 44.5 | 46.2 |
| CC(=O)OCOC(=O)C(N)c1ccccc1 | CC(=O)OCOC(O)=C(N)c1ccccc1 | 16.6 | 17.9 |
| CCc1cc(C(=O)OC)cc(C(C)(C)C)n1 | CC=C1C=C(C(=O)OC)C=C(C(C)(C)C)N1 | 20.0 | 19.5 |
| CCc1cc(C(=O)OC)cc(C(C)(C)C)n1 | C=CC1=CC(C(=O)OC)C=C(C(C)(C)C)N1 | 32.4 | 32.2 |
| CCc1cc(C(=O)OC)cc(C(C)(C)C)n1 | C=CC1=CC(=C(O)OC)C=C(C(C)(C)C)N1 | 49.0 | 48.3 |
| CC(=O)Oc1coc(C(C)=O)n1 | C=C(O)c1nc(OC(C)=O)co1 | 7.3 | 8.1 |
| CC(=O)Oc1coc(C(C)=O)n1 | C=C(O)Oc1coc(C(=C)O)n1 | 35.5 | 36.7 |
| CC(=O)Oc1coc(C(C)=O)n1 | C=C(O)Oc1coc(C(C)=O)n1 | 26.6 | 27.3 |
| COC(=O)C1CCCC([N+](=O)[O-])O1 | COC(O)=C1CCCC(=[N+]([O-])O)O1 | 36.9 | 36.7 |
| COC(=O)C1CCCC([N+](=O)[O-])O1 | COC(=O)C1CCCC(=[N+]([O-])O)O1 | 15.1 | 14.9 |
| COC(=O)C1CCCC([N+](=O)[O-])O1 | COC(O)=C1CCCC([N+](=O)[O-])O1 | 21.8 | 22.0 |
| C#CCC(=O)C=CC=C | C#CC=C(O)C=CC=C | 3.0 | 3.9 |
| NC(=O)c1cccc2cc(CO)[nH]c12 | N=C(O)C1C=CC=C2C=C(CO)N=C21 | 49.3 | 49.5 |
| NC(=O)c1cccc2cc(CO)[nH]c12 | N=C(O)c1cccc2cc(CO)[nH]c12 | 13.6 | 14.0 |
| NC(=O)c1cccc2cc(CO)[nH]c12 | NC(=O)C1C=CC=C2C=C(CO)N=C21 | 36.6 | 36.4 |